Proton affinities, calculated (isolated molecules, 298.15 K, machine-learned potential, ±1.9 kJ/mol):

CN(C)C=C=CCO:

ion formed: atom, proton affinity (kJ/mol)
- C[NH+](C)C=C=CCO: N, 946

COC(=O)C=C=CBr:

- COC(=[OH+])C=C=CBr: O, 826
- C[OH+]C(=O)C=C=CBr: O, 745